Geometry, calculated (isolated molecules, Å, at the energy minimum)

42
C13H23FN2O2Si
H -0.747 3.690 -3.416
H 1.248 -0.080 -3.875
C 3.274 -1.680 4.735
H 0.264 2.815 -4.563
H -1.671 -0.983 2.139
H 3.884 -1.789 5.597
H 0.805 -0.799 -2.327
Si -0.351 1.363 -2.647
C -0.579 1.710 -0.811
H 0.080 -0.662 3.726
H -1.301 2.509 -0.605
C 0.070 2.972 -3.501
H -2.755 1.175 0.837
C -2.421 0.441 0.096
F -0.403 1.200 2.061
H -2.889 0.681 -0.855
C -0.658 -1.100 1.765
H -1.697 -3.638 0.136
H 3.085 -0.041 1.531
H 0.961 3.428 -3.065
O 0.289 -2.559 0.077
H 1.340 -0.433 0.009
H 1.969 0.531 -2.385
C 2.057 -0.045 1.887
H -2.158 -0.313 -2.927
C -0.214 0.203 1.074
H -0.002 -2.383 3.380
C 1.743 -1.382 2.574
O -1.805 -2.918 0.772
N -0.974 0.475 -0.093
C 2.585 -1.567 3.752
H -2.765 -0.548 0.387
H 1.946 -2.188 1.865
H 0.380 2.051 -0.420
C 1.049 0.141 -2.825
C -1.898 0.634 -3.403
H -1.743 0.438 -4.465
H -2.753 1.306 -3.312
C 0.260 -1.413 2.957
H 1.954 0.762 2.611
N 1.184 0.235 0.754
C -0.642 -2.238 0.774

Structure: C#C[C@@H]1CN[C@@](F)(N(C)C[Si](C)(C)C)[C@@H](C(=O)O)C1